Vibrations of CSNC(=O)NC(C)(C)C, C6H14N2OS (calculated, gas phase, harmonic)

Harmonic vibrations (cm^-1): 35, 68, 86, 119, 144, 179, 221, 227, 269, 286, 310, 325, 348, 398, 424, 450, 480, 495, 534, 621, 711, 771, 806, 888, 940, 949, 968, 969, 975, 980, 1061, 1065, 1089, 1236, 1270, 1278, 1315, 1345, 1371, 1400, 1401, 1427, 1465, 1479, 1488, 1496, 1499, 1502, 1513, 1531, 1562, 1761, 3030, 3036, 3042, 3042, 3105, 3110, 3114, 3128, 3138, 3141, 3146, 3150, 3585, 3610
Zero-point energy: 538 kJ/mol
Entropy at 298.15 K (vibrations below 60 cm^-1 counted as 60): 460.8 J/(mol K)
Rotational constants (GHz): 1.857, 0.663, 0.591